Computed geometry (gas phase, Å, at the energy minimum)

CO[C@@](O)(CC(C)(C)C)c1ccccc1, C13H20O2:

Rotational constants (GHz): 0.777, 0.518, 0.406

35
CO[C@@](O)(CC(C)(C)C)c1ccccc1
C 1.247 -2.407 2.144
O 1.016 -1.009 2.048
C 0.060 -0.630 1.072
O -1.183 -1.223 1.357
C 0.017 0.895 1.219
C -0.845 1.775 0.295
C -0.292 1.852 -1.129
C -2.305 1.330 0.248
C -0.789 3.184 0.893
C 0.483 -1.100 -0.305
C 1.782 -0.824 -0.731
C 2.198 -1.190 -2.004
C 1.317 -1.841 -2.864
C 0.029 -2.135 -2.436
C -0.388 -1.769 -1.158
H 1.718 -2.797 1.241
H 0.319 -2.948 2.325
H 1.917 -2.541 2.988
H -1.490 -0.841 2.184
H 1.051 1.244 1.160
H -0.299 1.070 2.254
H -0.392 0.910 -1.665
H 0.765 2.125 -1.123
H -0.834 2.616 -1.688
H -2.736 1.285 1.251
H -2.415 0.350 -0.210
H -2.887 2.048 -0.331
H -1.368 3.879 0.283
H 0.239 3.549 0.938
H -1.198 3.198 1.904
H 2.465 -0.324 -0.057
H 3.205 -0.966 -2.326
H 1.638 -2.124 -3.857
H -0.656 -2.648 -3.096
H -1.389 -1.994 -0.825

Cc1ccc(C#N)c(NCc2nncs2)c1, C11H10N4S:

Rotational constants (GHz): 0.709, 0.348, 0.266

26
Cc1ccc(C#N)c(NCc2nncs2)c1
C 1.264 -0.572 2.842
C 0.652 0.426 1.902
C 0.141 1.632 2.388
C -0.443 2.536 1.518
C -0.531 2.248 0.157
C -1.120 3.172 -0.759
N -1.572 3.868 -1.569
C -0.025 1.036 -0.352
N -0.155 0.755 -1.695
C 0.523 -0.363 -2.303
C -0.134 -1.671 -1.965
N 0.532 -2.765 -1.754
N -0.282 -3.834 -1.476
C -1.536 -3.495 -1.479
S -1.842 -1.840 -1.818
C 0.571 0.140 0.543
H 1.827 -0.073 3.629
H 1.931 -1.251 2.315
H 0.487 -1.171 3.319
H 0.206 1.861 3.442
H -0.835 3.476 1.879
H -0.372 1.534 -2.292
H 0.493 -0.219 -3.381
H 1.572 -0.438 -2.005
H -2.326 -4.198 -1.272
H 0.973 -0.796 0.183

COc1ccc(CC(=O)c2ccccc2)c(N(C)C)c1, C17H19NO2:

Rotational constants (GHz): 0.523, 0.249, 0.220

39
COc1ccc(CC(=O)c2ccccc2)c(N(C)C)c1
C 1.662 -4.564 -1.555
O 1.458 -3.718 -0.441
C 1.363 -2.385 -0.691
C 1.449 -1.812 -1.954
C 1.315 -0.428 -2.071
C 1.110 0.393 -0.973
C 0.877 1.872 -1.148
C -0.140 2.501 -0.204
O 0.126 3.536 0.375
C -1.500 1.890 -0.083
C -2.319 2.310 0.966
C -3.589 1.775 1.122
C -4.058 0.820 0.221
C -3.253 0.407 -0.833
C -1.974 0.936 -0.983
C 1.062 -0.200 0.303
N 0.842 0.647 1.413
C 0.172 0.052 2.550
C 2.005 1.423 1.818
C 1.173 -1.578 0.432
H 1.717 -5.572 -1.158
H 0.831 -4.496 -2.259
H 2.594 -4.323 -2.069
H 1.594 -2.411 -2.838
H 1.343 0.015 -3.059
H 1.792 2.453 -1.022
H 0.530 2.051 -2.169
H -1.938 3.058 1.647
H -4.216 2.100 1.940
H -5.048 0.404 0.341
H -3.615 -0.329 -1.536
H -1.353 0.598 -1.800
H -0.141 0.851 3.221
H 0.813 -0.635 3.119
H -0.713 -0.485 2.214
H 2.738 0.804 2.349
H 1.681 2.234 2.469
H 2.488 1.863 0.950
H 1.121 -2.057 1.399

C=C[C@@H](O/C=C\[SiH3])c1ccc(C(F)(F)F)cc1, C12H13F3OSi:

Rotational constants (GHz): 0.695, 0.199, 0.176

30
C=C[C@@H](O/C=C\[SiH3])c1ccc(C(F)(F)F)cc1
C 0.902 -3.242 1.150
C 0.442 -2.117 1.689
C 0.864 -0.737 1.277
O 1.811 -0.851 0.225
C 2.465 0.301 -0.089
C 3.084 0.426 -1.265
Si 2.986 -0.903 -2.553
C -0.333 0.085 0.848
C -0.918 0.989 1.726
C -2.042 1.718 1.345
C -2.571 1.539 0.076
C -3.755 2.340 -0.377
F -3.395 3.322 -1.216
F -4.399 2.913 0.643
F -4.642 1.582 -1.033
C -1.986 0.641 -0.815
C -0.873 -0.087 -0.427
H 1.641 -3.226 0.363
H 0.542 -4.200 1.494
H -0.303 -2.143 2.475
H 1.339 -0.238 2.131
H 2.456 1.064 0.684
H 3.630 1.345 -1.427
H 3.660 -0.437 -3.779
H 1.575 -1.207 -2.871
H 3.633 -2.152 -2.103
H -0.497 1.132 2.712
H -2.497 2.418 2.029
H -2.406 0.510 -1.802
H -0.411 -0.786 -1.110